**Conformers of C#Cc1csc(C=O)n1, calculated (gas phase, atoms numbered as in the SMILES, hydrogens last, ±0.004 eV)**

| conformer | shape | energy above the lowest (eV) |
| --- | --- | --- |
| 1 | S5-C6-C7-O8 0° | 0.000 |
| 2 | S5-C6-C7-O8 -180° | 0.197 |